Conformers, calculated (isolated molecules, atoms numbered as in the SMILES, hydrogens last, from a machine-learned potential, ±0.1 kcal/mol)

**O/C=C\CC(F)(F)F**

conformer: shape, ΔE (kcal/mol)
- 1: H9-O1-C2-C3 -17°; C2-C3-C4-C5 83°; C3-C4-C5-F6 57°, 0.00
- 2: H9-O1-C2-C3 -180°; C2-C3-C4-C5 -119°; C3-C4-C5-F6 -178°, 0.17
- 3: H9-O1-C2-C3 179°; C2-C3-C4-C5 0°; C3-C4-C5-F6 62°, 5.10

**O/C=C/CCc1ccccc1**

- 1: H12-O1-C2-C3 1°; C2-C3-C4-C5 117°; C3-C4-C5-C6 61°; C4-C5-C6-C7 -102°, 0.00
- 2: H12-O1-C2-C3 0°; C2-C3-C4-C5 -117°; C3-C4-C5-C6 -178°; C4-C5-C6-C7 88°, 0.23
- 3: H12-O1-C2-C3 0°; C2-C3-C4-C5 111°; C3-C4-C5-C6 -67°; C4-C5-C6-C7 94°, 0.30
- 4: H12-O1-C2-C3 0°; C2-C3-C4-C5 0°; C3-C4-C5-C6 -180°; C4-C5-C6-C7 88°, 0.90
- 5: H12-O1-C2-C3 -180°; C2-C3-C4-C5 109°; C3-C4-C5-C6 -69°; C4-C5-C6-C7 90°, 1.16

**O/C=C\CCc1ccccc1**

- 1: H12-O1-C2-C3 -18°; C2-C3-C4-C5 91°; C3-C4-C5-C6 -66°; C4-C5-C6-C7 99°, 0.00
- 2: H12-O1-C2-C3 2°; C2-C3-C4-C5 112°; C3-C4-C5-C6 179°; C4-C5-C6-C7 -84°, 1.79
- 3: H12-O1-C2-C3 0°; C2-C3-C4-C5 109°; C3-C4-C5-C6 62°; C4-C5-C6-C7 78°, 1.91
- 4: H12-O1-C2-C3 178°; C2-C3-C4-C5 113°; C3-C4-C5-C6 62°; C4-C5-C6-C7 77°, 2.33
- 5: H12-O1-C2-C3 -178°; C2-C3-C4-C5 -110°; C3-C4-C5-C6 -178°; C4-C5-C6-C7 93°, 2.39

**O/C=C/Cc1ccncc1**

- 1: H11-O1-C2-C3 1°; C2-C3-C4-C5 -118°; C3-C4-C5-C6 48°, 0.00
- 2: H11-O1-C2-C3 0°; C2-C3-C4-C5 0°; C3-C4-C5-C6 89°, 0.55
- 3: H11-O1-C2-C3 -180°; C2-C3-C4-C5 118°; C3-C4-C5-C6 143°, 1.17
- 4: H11-O1-C2-C3 180°; C2-C3-C4-C5 0°; C3-C4-C5-C6 90°, 1.21

**OC/C=C/Br**

- 1: H6-O1-C2-C3 -56°; O1-C2-C3-C4 121°, 0.00
- 2: H6-O1-C2-C3 180°; O1-C2-C3-C4 0°, 0.45
- 3: H6-O1-C2-C3 170°; O1-C2-C3-C4 123°, 1.15
- 4: H6-O1-C2-C3 65°; O1-C2-C3-C4 114°, 1.27

**OC/C=C\Br**

- 1: H6-O1-C2-C3 -65°; O1-C2-C3-C4 121°, 0.00
- 2: H6-O1-C2-C3 -179°; O1-C2-C3-C4 -180°, 0.54
- 3: H6-O1-C2-C3 71°; O1-C2-C3-C4 128°, 1.39
- 4: H6-O1-C2-C3 -179°; O1-C2-C3-C4 1°, 5.15